Isomers of C6H11NS (computed, gas phase, 298.15 K, machine-learned potential, ±0.4 kcal/mol)

{"isomer": "CSCC(C)(C)C#N", "relative_enthalpy_kcal_per_mol": 0.0}
{"isomer": "NC[C@H]1CCC=C1S", "relative_enthalpy_kcal_per_mol": 7.1}
{"isomer": "CSC1=CCC[C@H]1N", "relative_enthalpy_kcal_per_mol": 7.5}
{"isomer": "C[C@]12NC[C@H]1CCS2", "relative_enthalpy_kcal_per_mol": 11.7}
{"isomer": "C=CC/N=C/CSC", "relative_enthalpy_kcal_per_mol": 26.1}
{"isomer": "C=CS[C@H](C=C)CN", "relative_enthalpy_kcal_per_mol": 28.6}
{"isomer": "SC/N=C/CC1CC1", "relative_enthalpy_kcal_per_mol": 31.9}
{"isomer": "S[N@]1C[C@H]1C1CCC1", "relative_enthalpy_kcal_per_mol": 51.7}